**Bonds broken and formed (calculated, gas phase, 298.15 K, bond dissociation enthalpies in kJ/mol, from a machine-learned potential, ±3 kJ/mol)**

CC(=O)Nc1oc(-c2ccccc2)cc1Br + hydrogen bromide (Br) -> CC(=O)Br + Nc1oc(-c2ccccc2)cc1Br; broken C-N in CC(=O)Nc1oc(-c2ccccc2)cc1Br 282.7, Br-H in hydrogen bromide (Br) 364.7; formed C-Br in CC(=O)Br 290.0, N-H in Nc1oc(-c2ccccc2)cc1Br 320.5; ΔH 647.4 - 610.5 = 36.9 kJ/mol